A relaxed molecule: computed positions (bohr); atoms in no particular order

30
C8H18O3Si
H 0.155 -7.625 -2.524
H -2.171 0.588 2.769
H 0.880 -5.756 2.884
H -2.515 4.551 -2.908
C -0.268 2.190 -0.493
H -3.700 3.227 1.501
C -0.617 4.031 3.915
H 0.712 4.416 -3.744
C -1.841 2.434 1.909
O 1.553 4.729 3.942
H 1.719 2.083 0.067
O -2.232 4.562 5.803
H -3.055 -0.390 -2.006
H -1.989 -4.075 2.862
H 1.209 6.730 0.168
H 5.006 -4.676 -1.102
H 0.865 -2.521 3.640
C -0.750 -5.831 -2.983
Si 0.563 -3.214 -1.007
C -0.996 -0.178 -2.000
O -0.308 6.837 -0.828
H -0.464 0.091 -3.985
C 4.037 -2.916 -1.563
H 4.865 -1.428 -0.401
H -0.450 -5.472 -4.990
H -2.777 -6.053 -2.677
H 4.445 -2.476 -3.537
H -1.296 5.550 7.017
C -0.598 4.528 -2.147
C 0.018 -3.944 2.410

SMILES: C[Si](C)(C)C[C@@H](CO)CC(=O)O